A distorted molecule, computed positions (Å) and forces (kcal/mol/Å, ±0.2). Atoms in the order of the SMILES, hydrogens last

# O=N[C@@H](CC(=O)O)c1ccco1

Energy above the relaxed shape: 257.0 kcal/mol

19
positions, forces
O -0.489 -2.469 0.091 57.5 -525.2 528.1
N -0.555 -1.832 -0.661 -53.2 469.4 -503.8
C -0.662 -0.307 0.099 -156.2 71.1 -323.1
C -0.152 -0.336 1.268 152.8 -14.5 171.0
C -0.988 -1.105 2.077 -101.5 -91.4 278.1
O -2.153 -1.321 2.414 10.1 35.6 -123.7
O -0.377 -1.590 3.511 191.3 148.5 -140.9
C -0.035 0.522 -0.945 77.2 41.0 -10.6
C -0.085 1.528 -1.919 -411.8 -83.3 140.8
C 0.875 1.951 -2.531 229.7 78.8 -114.3
C 1.925 1.300 -2.080 -96.3 -68.5 67.9
O 1.280 0.275 -0.841 61.8 46.2 -75.6
H -1.777 -0.199 -0.012 19.5 -0.6 13.6
H 0.118 0.633 1.604 -15.4 25.9 29.6
H 0.910 -0.717 1.348 -23.0 -10.1 -8.6
H -0.876 -2.148 3.928 -122.9 -112.0 64.4
H -1.136 1.917 -2.182 34.0 -12.0 11.5
H 0.907 2.758 -3.215 -0.1 8.3 -14.1
H 2.860 1.201 -1.926 146.4 -7.1 9.8